# Conformers, computed (isolated molecules, atoms numbered as in the SMILES, hydrogens last, machine-learned potential, ±0.1 kcal/mol)

## C=C/C=C(\C(=O)CCl)C1CCC1

{"conformer": "1", "shape": "C1-C2-C3-C4 -180°; C3-C4-C5-O6 -35°; C4-C5-C7-Cl8 -61°; C3-C4-C9-C10 119°", "relative_energy_kcal_per_mol": 0.00}
{"conformer": "2", "shape": "C1-C2-C3-C4 -179°; C3-C4-C5-O6 -39°; C4-C5-C7-Cl8 -55°; C3-C4-C9-C10 -67°", "relative_energy_kcal_per_mol": 1.83}
{"conformer": "3", "shape": "C1-C2-C3-C4 -178°; C3-C4-C5-O6 -125°; C4-C5-C7-Cl8 73°; C3-C4-C9-C10 -8°", "relative_energy_kcal_per_mol": 2.01}
{"conformer": "4", "shape": "C1-C2-C3-C4 180°; C3-C4-C5-O6 34°; C4-C5-C7-Cl8 -131°; C3-C4-C9-C10 -130°", "relative_energy_kcal_per_mol": 2.38}
{"conformer": "5", "shape": "C1-C2-C3-C4 180°; C3-C4-C5-O6 -31°; C4-C5-C7-Cl8 -49°; C3-C4-C9-C10 -62°", "relative_energy_kcal_per_mol": 3.07}

## CC(=O)CC/C([SiH3])=N/O

{"conformer": "1", "shape": "C1-C2-C4-C5 -152°; C2-C4-C5-C6 69°; C4-C5-C6-Si7 -178°; C6-N8-O9-H20 177°", "relative_energy_kcal_per_mol": 0.00}
{"conformer": "2", "shape": "C1-C2-C4-C5 -176°; C2-C4-C5-C6 61°; C4-C5-C6-Si7 -107°; C6-N8-O9-H20 -178°", "relative_energy_kcal_per_mol": 0.14}
{"conformer": "3", "shape": "C1-C2-C4-C5 -174°; C2-C4-C5-C6 -178°; C4-C5-C6-Si7 -180°; C6-N8-O9-H20 -180°", "relative_energy_kcal_per_mol": 0.66}
{"conformer": "4", "shape": "C1-C2-C4-C5 -59°; C2-C4-C5-C6 -56°; C4-C5-C6-Si7 -66°; C6-N8-O9-H20 -180°", "relative_energy_kcal_per_mol": 1.30}

## CC(=O)CC/C([SiH3])=N\O

{"conformer": "1", "shape": "C1-C2-C4-C5 -178°; C2-C4-C5-C6 66°; C4-C5-C6-Si7 -101°; C6-N8-O9-H20 177°", "relative_energy_kcal_per_mol": 0.00}
{"conformer": "2", "shape": "C1-C2-C4-C5 -176°; C2-C4-C5-C6 65°; C4-C5-C6-Si7 -102°; C6-N8-O9-H20 178°", "relative_energy_kcal_per_mol": 0.04}
{"conformer": "3", "shape": "C1-C2-C4-C5 174°; C2-C4-C5-C6 178°; C4-C5-C6-Si7 -102°; C6-N8-O9-H20 178°", "relative_energy_kcal_per_mol": 1.31}

## O=C(O)C[C@H]1CC[C@H](c2ccc([N+](=O)[O-])cc2)C1

{"conformer": "1", "shape": "O1-C2-O3-H19 -1°; O1-C2-C4-C5 -12°; C2-C4-C5-C6 175°; C7-C8-C9-C10 -69°; C11-C12-N13-O14 -178°", "relative_energy_kcal_per_mol": 0.00}
{"conformer": "2", "shape": "O1-C2-O3-H19 0°; O1-C2-C4-C5 -3°; C2-C4-C5-C6 -64°; C7-C8-C9-C10 120°; C11-C12-N13-O14 -179°", "relative_energy_kcal_per_mol": 0.14}
{"conformer": "3", "shape": "O1-C2-O3-H19 1°; O1-C2-C4-C5 11°; C2-C4-C5-C6 69°; C7-C8-C9-C10 -67°; C11-C12-N13-O14 0°", "relative_energy_kcal_per_mol": 0.23}
{"conformer": "4", "shape": "O1-C2-O3-H19 0°; O1-C2-C4-C5 112°; C2-C4-C5-C6 -176°; C7-C8-C9-C10 -69°; C11-C12-N13-O14 0°", "relative_energy_kcal_per_mol": 0.82}
{"conformer": "5", "shape": "O1-C2-O3-H19 0°; O1-C2-C4-C5 -4°; C2-C4-C5-C6 175°; C7-C8-C9-C10 13°; C11-C12-N13-O14 -180°", "relative_energy_kcal_per_mol": 0.92}

## C[Si](C)(C)[C@H]1C[C@@H]1c1cccs1

{"conformer": "1", "shape": "C1-Si2-C5-C6 -27°; C6-C7-C8-C9 35°", "relative_energy_kcal_per_mol": 0.00}
{"conformer": "2", "shape": "C1-Si2-C5-C6 87°; C6-C7-C8-C9 -120°", "relative_energy_kcal_per_mol": 0.22}

## NNc1cnc(/N=C/c2nncs2)c(NC(=O)[C@H]2CCCCS2)n1

{"conformer": "1", "shape": "H25-N1-N2-C3 84°; N1-N2-C3-C4 166°; N5-C6-N7-C8 -25°; N7-C8-C9-N10 -178°; C6-C14-N15-C16 -51°; C16 on C18 axial", "relative_energy_kcal_per_mol": 0.00}
{"conformer": "2", "shape": "H25-N1-N2-C3 -99°; N1-N2-C3-C4 -21°; N5-C6-N7-C8 1°; N7-C8-C9-N10 179°; C6-C14-N15-C16 165°", "relative_energy_kcal_per_mol": 4.62}
{"conformer": "3", "shape": "H25-N1-N2-C3 -23°; N1-N2-C3-C4 168°; N5-C6-N7-C8 1°; N7-C8-C9-N10 -178°; C6-C14-N15-C16 -164°", "relative_energy_kcal_per_mol": 4.63}
{"conformer": "4", "shape": "H25-N1-N2-C3 -87°; N1-N2-C3-C4 -167°; N5-C6-N7-C8 1°; N7-C8-C9-N10 180°; C6-C14-N15-C16 164°", "relative_energy_kcal_per_mol": 5.20}
{"conformer": "5", "shape": "H25-N1-N2-C3 37°; N1-N2-C3-C4 -166°; N5-C6-N7-C8 -1°; N7-C8-C9-N10 0°; C6-C14-N15-C16 -176°; C16 on C18 axial", "relative_energy_kcal_per_mol": 5.22}